# Computed reaction energies (gas phase, 298.15 K, ±3 kJ/mol)

{"reaction": "FCC=NCC1CC1 + chlorine (ClCl) → FCC=NC(Cl)C1CC1 + hydrogen chloride (Cl)", "delta_h_kj_per_mol": -135}
{"reaction": "C=CCN=CCC#N + hydrogen ([H][H]) → CCCN=CCC#N", "delta_h_kj_per_mol": -132}
{"reaction": "OCc1ccnnc1 + chlorine (ClCl) → OCc1cnnc(Cl)c1 + hydrogen chloride (Cl)", "delta_h_kj_per_mol": -123}
{"reaction": "CC1NCCC1C(N)=O + methane (C) → CC1CCNC1C + formamide (NC=O)", "delta_h_kj_per_mol": 41}
{"reaction": "Cc1ccc([N+](=O)[O-])s1 + nitric acid (O[N+](=O)[O-]) → Cc1cc([N+](=O)[O-])c([N+](=O)[O-])s1 + water (O)", "delta_h_kj_per_mol": -75}
{"reaction": "CN(C)CC#CCC=O + chlorine (ClCl) → CN(C)CC#CC(Cl)C=O + hydrogen chloride (Cl)", "delta_h_kj_per_mol": -105}